Geometry and vibrations, computed (gas phase, Å, at the energy minimum)

C=C[C@@H](CCl)OC/C=C/[N+](=O)[O-], C7H10ClNO3:

22
C=C[C@@H](CCl)OC/C=C/[N+](=O)[O-] C7H10ClNO3
H -2.026 -0.513 -1.467
C -2.162 1.246 0.737
H -0.564 2.011 -0.472
H 2.997 -1.011 0.079
O 3.637 -2.654 1.684
H -2.686 0.311 0.917
H 0.635 -1.537 1.983
N 2.512 -2.514 2.141
C 1.598 -1.575 1.507
C -1.046 1.047 -0.272
H -1.756 1.623 1.670
H 1.000 -0.215 -1.296
H -1.712 0.549 -3.652
H -0.854 1.970 -2.841
C -1.350 1.013 -2.747
C 1.117 0.099 -0.252
O -0.132 0.179 0.392
C -1.523 0.444 -1.556
Cl -3.347 2.429 0.142
C 1.991 -0.873 0.454
O 2.069 -3.111 3.114
H 1.603 1.083 -0.265

Vibrational wavenumbers, cm⁻¹: 21, 43, 57, 68, 85, 125, 153, 159, 220, 245, 263, 330, 356, 394, 497, 532, 597, 680, 716, 777, 803, 849, 852, 945, 960, 965, 969, 1012, 1015, 1049, 1069, 1102, 1150, 1174, 1234, 1255, 1271, 1285, 1300, 1315, 1347, 1366, 1394, 1433, 1467, 1495, 1505, 1590, 1696, 1720, 2986, 3012, 3025, 3096, 3144, 3156, 3164, 3199, 3241, 3279
Zero-point energy: 106.1 kcal/mol
Entropy at 298.15 K (vibrations below 60 cm^-1 counted as 60): 487.7 J/(mol K)
Rotational constants (GHz): 1.766, 0.275, 0.247

C=C[C@@H](CCl)OC/C=C\[N+](=O)[O-], C7H10ClNO3:

22
C=C[C@@H](CCl)OC/C=C\[N+](=O)[O-] C7H10ClNO3
C -2.489 0.932 -1.341
H -3.016 0.047 -1.008
H 2.502 0.021 0.923
C 0.339 -0.143 0.715
C -0.358 -0.355 -1.525
H -0.347 0.684 0.916
C -1.189 0.890 -1.627
H 0.958 0.041 -3.173
C 0.225 -0.705 -2.876
H -0.982 -1.186 -1.174
H 2.686 0.180 3.338
C 1.593 -0.005 1.511
O 0.897 0.176 4.939
Cl 1.053 -2.281 -2.843
O 0.735 -0.170 -0.643
H -0.665 1.785 -1.945
N 0.626 0.061 3.751
C 1.743 0.083 2.830
H -3.058 1.845 -1.430
H -0.562 -0.768 -3.621
O -0.506 -0.068 3.298
H -0.186 -1.065 0.982

Vibrational wavenumbers, cm⁻¹: 23, 34, 56, 65, 88, 112, 142, 184, 221, 285, 333, 349, 369, 402, 475, 532, 630, 642, 684, 786, 796, 822, 872, 932, 938, 956, 962, 1019, 1045, 1052, 1080, 1101, 1150, 1164, 1222, 1241, 1260, 1281, 1315, 1339, 1352, 1378, 1400, 1425, 1465, 1476, 1490, 1583, 1692, 1710, 3009, 3015, 3058, 3093, 3144, 3157, 3161, 3186, 3240, 3262
Zero-point energy: 106.2 kcal/mol
Entropy at 298.15 K (vibrations below 60 cm^-1 counted as 60): 485.0 J/(mol K)
Rotational constants (GHz): 1.319, 0.334, 0.283

C=C[C@@H](CF)OC/C=C\Br, C7H10BrFO:

20
C=C[C@@H](CF)OC/C=C\Br C7H10BrFO
H -0.892 -2.472 -0.334
H 0.896 -2.735 -1.982
F -2.714 1.214 -0.236
C -0.865 -0.273 -0.258
C -0.397 -1.606 -0.759
H -0.305 0.530 -0.750
C 0.582 -1.756 -1.649
H -2.927 -0.761 0.068
Br 3.194 0.977 -0.362
C 1.937 2.029 0.577
H 1.099 -0.899 -2.061
O -0.711 -0.187 1.153
H 1.329 -0.558 1.024
C -2.334 -0.080 -0.543
C 0.951 1.534 1.317
H 0.669 -0.133 2.610
C 0.624 0.092 1.546
H -2.537 -0.251 -1.599
H 2.111 3.085 0.448
H 0.291 2.252 1.790

Vibrational wavenumbers, cm⁻¹: 20, 43, 79, 85, 116, 168, 222, 248, 275, 327, 395, 460, 478, 506, 588, 676, 686, 728, 859, 949, 951, 960, 991, 1019, 1064, 1072, 1075, 1128, 1148, 1183, 1228, 1281, 1301, 1310, 1323, 1333, 1375, 1404, 1437, 1467, 1503, 1505, 1670, 1693, 3021, 3049, 3061, 3106, 3122, 3142, 3156, 3163, 3228, 3238
Zero-point energy: 99.5 kcal/mol
Entropy at 298.15 K (vibrations below 60 cm^-1 counted as 60): 451.6 J/(mol K)
Rotational constants (GHz): 1.442, 0.472, 0.411

C=C[C@@H](CF)OC/C=C/C(N)=O, C8H12FNO2:

24
C=C[C@@H](CF)OC/C=C/C(N)=O C8H12FNO2
C -0.175 -0.247 2.700
C 0.596 0.110 3.725
C 0.314 -1.050 1.530
H -1.661 -0.071 -4.090
H -1.220 0.043 2.669
C -0.281 0.810 -2.139
H -0.833 -0.094 -1.921
C -0.395 -2.382 1.480
H -0.289 -2.899 2.433
H -1.422 1.211 -5.223
H 0.204 0.679 4.556
C 0.569 1.318 -1.250
H 0.675 1.489 0.863
H -1.450 -2.235 1.248
F 0.155 -3.179 0.493
H 1.910 0.455 0.148
O 0.040 -0.401 0.303
N -1.334 0.855 -4.289
H 1.642 -0.163 3.758
H 1.392 -1.228 1.627
C -0.469 1.489 -3.448
O 0.080 2.532 -3.750
C 0.849 0.733 0.088
H 1.104 2.224 -1.509

Vibrational wavenumbers, cm⁻¹: 18, 46, 61, 73, 107, 119, 143, 190, 220, 228, 245, 254, 310, 382, 453, 476, 525, 554, 587, 662, 700, 701, 845, 879, 937, 955, 960, 989, 995, 1022, 1050, 1075, 1090, 1122, 1144, 1171, 1187, 1247, 1271, 1285, 1303, 1316, 1317, 1362, 1395, 1424, 1443, 1465, 1504, 1506, 1628, 1693, 1718, 1762, 2976, 3003, 3014, 3062, 3123, 3143, 3156, 3172, 3194, 3239, 3609, 3748
Zero-point energy: 122.3 kcal/mol
Entropy at 298.15 K (vibrations below 60 cm^-1 counted as 60): 491.5 J/(mol K)
Rotational constants (GHz): 1.585, 0.372, 0.317

C=C[C@@H](CF)OC/C=C\C(N)=O, C8H12FNO2:

24
C=C[C@@H](CF)OC/C=C\C(N)=O C8H12FNO2
C -1.175 -0.197 -0.770
C -1.354 0.460 -3.171
H 3.505 -0.383 2.049
C 1.711 0.616 2.702
H -0.040 -0.091 1.862
C -1.142 -0.471 -2.243
H -0.921 -1.494 -2.528
H -1.329 0.224 -4.224
N 0.368 0.534 2.539
H 3.065 -0.591 -0.278
H -1.562 1.485 -2.895
H -1.368 0.868 -0.593
C 2.563 -0.025 1.656
C 2.317 -0.120 0.346
O 2.235 1.185 3.646
O 0.042 -0.576 -0.145
H -3.227 -0.797 -0.547
F -2.324 -0.652 1.245
C -2.259 -1.002 -0.095
H 0.770 1.342 0.063
H 1.273 0.500 -1.415
C 1.085 0.378 -0.347
H -0.201 0.872 3.294
H -2.033 -2.066 -0.152

Vibrational wavenumbers, cm⁻¹: 27, 56, 66, 71, 110, 143, 155, 217, 225, 256, 317, 366, 380, 439, 489, 492, 524, 535, 631, 680, 688, 723, 815, 878, 908, 953, 962, 989, 1006, 1020, 1060, 1068, 1087, 1128, 1136, 1148, 1183, 1240, 1282, 1284, 1304, 1320, 1358, 1372, 1417, 1434, 1450, 1467, 1505, 1528, 1632, 1685, 1694, 1749, 3007, 3019, 3069, 3069, 3133, 3145, 3160, 3171, 3199, 3240, 3548, 3700
Zero-point energy: 123.1 kcal/mol
Entropy at 298.15 K (vibrations below 60 cm^-1 counted as 60): 477.1 J/(mol K)
Rotational constants (GHz): 1.502, 0.515, 0.414

C=C[C@@H](CF)OC/C=C\CCl, C8H12ClFO:

23
C=C[C@@H](CF)OC/C=C\CCl C8H12ClFO
H 2.511 1.826 -1.372
C -2.194 0.536 0.885
C 1.570 -0.035 -1.326
H -0.159 -2.687 2.155
H -2.243 -1.566 0.825
H 0.372 0.065 0.991
H 0.421 2.788 -2.449
C 0.209 -1.663 2.221
H -0.210 -1.169 3.097
H -0.566 1.606 -1.573
C -0.151 -0.897 0.971
O 0.297 -1.683 -0.125
H 0.499 -1.697 -2.119
H -1.591 1.434 0.940
H -0.551 -0.412 -1.523
C 0.364 2.161 -1.564
Cl 0.263 3.302 -0.175
H -3.266 0.658 0.832
C 1.567 1.297 -1.417
H 2.523 -0.536 -1.198
F 1.583 -1.710 2.370
C 0.382 -0.948 -1.338
C -1.632 -0.672 0.893

Vibrational wavenumbers, cm⁻¹: 19, 50, 73, 89, 96, 118, 194, 225, 242, 289, 300, 347, 406, 479, 500, 530, 591, 690, 714, 780, 860, 930, 951, 971, 973, 1009, 1018, 1028, 1073, 1074, 1104, 1141, 1150, 1180, 1209, 1271, 1282, 1287, 1306, 1314, 1325, 1370, 1389, 1437, 1443, 1468, 1490, 1504, 1512, 1690, 1711, 3023, 3043, 3061, 3098, 3102, 3122, 3139, 3155, 3157, 3166, 3180, 3235
Zero-point energy: 118.2 kcal/mol
Entropy at 298.15 K (vibrations below 60 cm^-1 counted as 60): 467.9 J/(mol K)
Rotational constants (GHz): 1.157, 0.552, 0.494